Electron affinities of radicals, calculated (isolated molecules, 298.15 K, from a machine-learned potential, ±2 kJ/mol):

| radical | anion | electron affinity (kJ/mol) |
| --- | --- | --- |
| [CH2]C(=O)Nc1cccc(N)c1 | [CH2-]C(=O)Nc1cccc(N)c1 | 182.2 |
| CC(=O)[N]c1cccc(N)c1 | CC(=O)[N-]c1cccc(N)c1 | 250.9 |
| CC(=O)Nc1cccc([NH])c1 | CC(=O)Nc1cccc([NH-])c1 | 188.7 |